## Computed acidities (gas phase, 298.15 K, ±1.9 kJ/mol)

### O=C(O)CCF

ion formed: atom, deprotonation enthalpy (kJ/mol)
- O=C([O-])CCF: O, 1420
- O=C(O)[CH-]CF: C, 1495

### O=C(O)CCN[N+](=O)[O-]

- O=C(O)CC[N-][N+](=O)[O-]: N, 1361
- O=C([O-])CCN[N+](=O)[O-]: O, 1366
- O=C(O)[CH-]CN[N+](=O)[O-]: C, 1459